## Enthalpies of isomers (computed, isolated molecules, 298.15 K)

### C9H10N2O2 (±0.02 eV)

isomer: enthalpy above the lowest of these (eV)
- O=[N+]([O-])[C@@H]1CC[C@H]1c1ccncc1: 0.000
- O=[N+]([O-])c1ccc([C@@H]2CCN2)cc1: 0.196

### C6H14ClOPS (±0.009 eV)

- CP(C)CC[C@@H](Cl)[S@](C)=O: 0.000
- CP(C)CC[C@@H](Cl)[S@@](C)=O: 0.039

### C10H15N5O5S4 (±0.015 eV)

- NS(=O)(=O)[C@@H]1C[C@@H](/C=N\O)[C@H](S(=O)(=O)[C@@H]2SCNc3nc[nH]c32)S1: 0.000
- NS(=O)(=O)[C@@H]1C[C@@H](/C=N/O)[C@@H](S(=O)(=O)[C@H]2SCNc3nc[nH]c32)S1: 0.010
- NS(=O)(=O)[C@@H]1C[C@@H](/C=N/O)[C@@H](S(=O)(=O)[C@@H]2SCNc3nc[nH]c32)S1: 0.034
- NS(=O)(=O)[C@@H]1C[C@H](/C=N/O)[C@@H](S(=O)(=O)[C@@H]2SCNc3nc[nH]c32)S1: 0.064

### C10H12N2O2 (±0.03 eV)

- CC(=O)Nc1nccc2c1CCOC2: 0.000
- O=C(N[C@@H]1CCCO1)c1cccnc1: 0.260
- COC[C@@H](C)c1nccc(O)c1C#N: 0.861

### C12H12S (±0.01 eV)

- C=C[C@H]1C=C[C@@H](c2cccs2)C=C1: 0.000
- C=C[C@H]1C=C[C@H](c2cccs2)C=C1: 0.006

### C16H20N2O3S (±0.04 eV)

- CC(C)(C)[C@@H](CO)c1ccnc(S(=O)(=O)c2ccncc2)c1: 0.000
- O=C(Cc1cccnn1)[C@@]1(C(=O)[C@H]2CCCCSC2)CCO1: 1.449
- C#Cc1c(S[C@@](/C=N/O)(CCO)[C@@H]2CN2)ccc(C)c1OC: 4.191

### C14H11N3O6S (±0.015 eV)

- C#Cc1nnc2c(S(C)(=O)=O)c(C(=O)O)ccc2c1OC/C=N/O: 0.000
- C#Cc1nnc2c(S(C)(=O)=O)c(C(=O)O)ccc2c1OC/C=N\O: 0.008

### C16H18N2OS2 (±0.04 eV)

- O=C(N[C@@H]1C[C@@H]2CCCS[C@@H]2C1)c1nsc2ccccc12: 0.000
- O=C(Nc1cc(SCc2ccccc2)ns1)C1CCCC1: 0.642